Enthalpies of isomers (calculated, gas phase, 298.15 K)

**C5H11BO6 (±0.2 kcal/mol)**

isomer	enthalpy above the lowest of these (kcal/mol)
CC(=O)OC[C@H](O)[C@H](O)B(O)O	0.0
CC(=O)OC[C@H](O)[C@@H](O)B(O)O	1.8

**C7H8ClNS (±0.2 kcal/mol)**

isomer	enthalpy above the lowest of these (kcal/mol)
C/N=C(\Cl)Cc1cccs1	0.0
C/N=C(/Cl)Cc1cccs1	5.5

**C5H8FN5O2S (±0.6 kcal/mol)**

isomer	enthalpy above the lowest of these (kcal/mol)
COC(=O)CN[C@](N)(F)c1nnsn1	0.0
NCc1cnn(/C(F)=C\S(N)(=O)=O)n1	34.0